Geometry (calculated, isolated molecules, Å, at the energy minimum)

CS(=O)(=O)[C@@H]1CC(=O)N(C2CC2)C1, C8H13NO3S:

Rotational constants (GHz): 1.267, 0.527, 0.459

26
CS(=O)(=O)[C@@H]1CC(=O)N(C2CC2)C1
H 1.6830 3.4736 0.3966
H -0.3524 -0.2878 1.8522
H 0.3915 2.5835 -1.5410
H -1.7980 0.2611 -0.3163
H -0.3111 -1.7957 2.8091
C 1.0993 2.5818 0.5583
H -0.8461 3.6526 0.3547
H 1.5458 1.8541 1.2170
S -1.0769 -2.2124 0.6813
H 0.9967 -1.7831 -2.2796
H -1.2812 -2.1379 -1.5807
O -0.6414 -3.5782 0.6667
O 2.4896 0.1610 -0.8522
H -1.3753 0.2063 -2.0307
O -2.4498 -1.8945 0.9506
N 0.2378 0.6224 -0.7310
H -0.9599 2.0395 1.1907
C 0.8214 -1.5839 -1.2223
C 0.3357 2.0391 -0.6063
C -0.0780 -1.3385 1.8499
C 1.3301 -0.1835 -0.9180
C -1.0236 -0.0337 -1.0233
C -0.3987 2.6877 0.5337
H 1.3600 -2.3388 -0.6548
C -0.6729 -1.5211 -0.9204
H 0.9745 -1.4736 1.6158

CS(=O)(=O)[C@@H]1CC(=O)N(S)C1, C5H9NO3S2:

Rotational constants (GHz): 1.840, 0.482, 0.420

20
CS(=O)(=O)[C@@H]1CC(=O)N(S)C1
O 3.0479 -0.0616 1.3322
H 0.9660 -1.4562 0.0017
C -0.1080 0.4088 -0.2731
H 1.1329 0.5469 3.9775
H 1.8096 -0.3321 -1.0802
H -0.0059 1.2718 -0.9306
C -0.3558 0.8735 1.1709
C 1.1794 -0.4046 -0.1985
S 1.3428 1.6261 3.2038
S -1.5262 -0.5024 -0.8456
H -0.9653 0.1529 1.7221
N 0.9984 0.9315 1.7091
C 1.9067 0.1517 1.0159
H -0.2268 -1.4645 -2.5630
O -1.5818 -1.7395 -0.1217
O -2.6434 0.3953 -0.8219
H -1.0273 0.0621 -3.0798
H -0.8336 1.8471 1.2158
C -1.1336 -0.8669 -2.5267
H -1.9758 -1.4398 -2.9079

CS(=O)(=O)[C@@H]1CC(=O)N(c2ccccc2)C1, C11H13NO3S:

Rotational constants (GHz): 1.036, 0.293, 0.264

29
CS(=O)(=O)[C@@H]1CC(=O)N(c2ccccc2)C1
C -0.9455 -0.7308 0.9234
N 0.2828 -0.5433 0.1618
H -0.5556 3.4335 1.5760
C 1.3816 -0.2551 -2.0126
C 0.9240 -0.4198 2.4108
H -1.7679 -1.6809 -3.7431
H -1.7052 -1.4942 -1.3091
C 0.2839 -0.6594 -1.2452
H -1.7670 -0.1595 0.4917
H -1.1366 -0.7724 3.1017
O 2.5387 -0.2470 0.6068
H -0.5278 2.0924 0.3977
H 1.4297 0.3366 3.0058
S -1.0976 1.4497 2.6053
O -2.4996 1.5177 2.3107
C 0.2050 -0.8856 -4.0322
C 1.3303 -0.3747 -3.3952
H 2.1847 -0.0605 -3.9775
H 0.8358 2.3188 1.5457
C -0.8492 -1.1720 -1.8824
H 0.1779 -0.9733 -5.1085
H -1.2380 -1.7833 0.9472
C -0.8836 -1.2813 -3.2676
O -0.6113 1.8258 3.9001
C 1.3909 -0.3859 0.9673
C -0.2369 2.4091 1.3955
H 2.2595 0.1340 -1.5268
C -0.5840 -0.2440 2.3260
H 1.1811 -1.3945 2.8266

CS(=O)(=O)N1C[C@@H](C(F)(F)F)CC1=O, C6H8F3NO3S:

Rotational constants (GHz): 1.218, 0.413, 0.372

22
CS(=O)(=O)N1C[C@@H](C(F)(F)F)CC1=O
H -0.7876 3.2344 -2.1703
S -1.3545 1.1155 -1.4656
C -0.6054 0.5530 1.0688
C 0.4293 -1.6110 0.7946
H 0.2454 -2.6555 1.0332
H 0.3691 -1.2806 -1.3832
H 0.6548 2.3006 -1.6661
C -0.3691 2.5662 -1.4214
O -0.8818 1.6419 1.5038
F 2.2830 -0.2108 0.3572
F 2.4135 -2.2630 -0.2903
H -1.1545 -1.8306 -0.6840
H 0.5839 -0.3612 2.6127
O -1.0980 0.3854 -2.6642
C -0.1302 -0.6561 1.8492
N -0.6613 0.1785 -0.2665
C -0.2757 -1.2112 -0.5121
H -0.9985 -1.0871 2.3467
O -2.6824 1.4494 -1.0869
F 2.5460 -1.7856 1.8056
C 1.9272 -1.4659 0.6654
H -0.4533 2.9939 -0.4266

CS[C@@H]1CC(=O)N(C(C)=O)C1, C7H11NO2S:

Rotational constants (GHz): 1.863, 0.569, 0.448

22
CS[C@@H]1CC(=O)N(C(C)=O)C1
H 3.0387 -1.2632 1.1772
N -0.4539 0.5002 -0.7610
C -1.4137 2.1016 -2.3986
C 0.6804 -0.2076 -0.1684
C -1.3562 -0.9145 0.8688
C 0.1186 -0.6846 1.1730
H 2.5279 -0.6665 2.7784
H -1.9429 2.6491 -1.6227
H 0.9757 -1.0521 -0.7938
H 1.5261 0.4669 -0.0750
H -1.0438 2.7736 -3.1655
O -2.7653 0.5027 -0.5240
H -1.5165 -1.9054 0.4355
S 0.8916 -2.1645 1.8363
O 0.8980 1.5156 -2.2395
H 3.1195 -2.3240 2.5902
H 0.2147 0.1193 1.9056
H -2.0209 -0.8003 1.7192
C -1.6710 0.1102 -0.2035
C -0.2335 1.3757 -1.8287
H -2.1270 1.3955 -2.8172
C 2.5536 -1.5276 2.1137

CS[C@@H]1CC(=O)N(C(N)=O)C1, C6H10N2O2S:

Rotational constants (GHz): 1.882, 0.572, 0.450

21
CS[C@@H]1CC(=O)N(C(N)=O)C1
C -0.6989 -0.4148 -1.5893
H -1.0039 -0.9455 1.1784
C -0.0583 -1.0045 0.6360
C 1.0930 -1.0564 3.1225
H 1.7140 -1.6011 3.8289
O 0.1641 2.9344 -0.7046
C -0.3070 -1.6070 -0.7428
S 1.0926 -2.0020 1.5893
H -1.0750 -2.3733 -0.7723
H -1.0183 3.1608 -2.9038
H 0.6124 -2.0231 -1.1630
C 0.4262 0.4133 0.3188
C -0.3412 2.0550 -1.3711
N -0.9973 2.2309 -2.5328
N -0.2772 0.7169 -0.9253
H -1.3295 1.4306 -3.0486
H 1.5063 0.4342 0.1644
H 0.0847 -0.9804 3.5242
H 0.1679 1.1459 1.0769
O -1.2680 -0.4497 -2.6619
H 1.5134 -0.0643 2.9763